# Conformers, calculated (isolated molecules, atoms numbered as in the SMILES, hydrogens last, from a machine-learned potential, ±0.4 kJ/mol)

## NC/C=N/CCc1ccccc1

conformer  shape                                                                                      relative energy (kJ/mol)
1          H13-N1-C2-C3 -59°; N1-C2-C3-N4 -2°; C3-N4-C5-C6 -110°; N4-C5-C6-C7 64°; C5-C6-C7-C8 83°    0.00
2          H13-N1-C2-C3 -51°; N1-C2-C3-N4 115°; C3-N4-C5-C6 110°; N4-C5-C6-C7 -61°; C5-C6-C7-C8 -75°  1.28
3          H13-N1-C2-C3 -55°; N1-C2-C3-N4 1°; C3-N4-C5-C6 122°; N4-C5-C6-C7 177°; C5-C6-C7-C8 97°     3.98

## NC/C=N\CCc1ccccc1

conformer  shape                                                                                      relative energy (kJ/mol)
1          H13-N1-C2-C3 73°; N1-C2-C3-N4 -129°; C3-N4-C5-C6 105°; N4-C5-C6-C7 -68°; C5-C6-C7-C8 -80°  0.00
2          H13-N1-C2-C3 -72°; N1-C2-C3-N4 147°; C3-N4-C5-C6 98°; N4-C5-C6-C7 -68°; C5-C6-C7-C8 94°    3.84
3          H13-N1-C2-C3 60°; N1-C2-C3-N4 140°; C3-N4-C5-C6 98°; N4-C5-C6-C7 -68°; C5-C6-C7-C8 95°     4.36
4          H13-N1-C2-C3 60°; N1-C2-C3-N4 134°; C3-N4-C5-C6 87°; N4-C5-C6-C7 177°; C5-C6-C7-C8 -80°    13.04

## NC(=O)/C=C(/c1ccncc1)C1CC1

conformer  shape                                                                       relative energy (kJ/mol)
1          H15-N1-C2-O3 173°; N1-C2-C4-C5 177°; C4-C5-C6-C7 -96°; C4-C5-C12-C13 -143°  0.00
2          H15-N1-C2-O3 10°; N1-C2-C4-C5 45°; C4-C5-C6-C7 150°; C4-C5-C12-C13 51°      8.46
3          H15-N1-C2-O3 -10°; N1-C2-C4-C5 -59°; C4-C5-C6-C7 154°; C4-C5-C12-C13 -29°   9.84

## CO/C=C(/O)CN(C)C

conformer  shape                                                                                                     relative energy (kJ/mol)
1          C1-O2-C3-C4 135°; C3-C4-O5-H14 -162°; C3-C4-C6-N7 139°; C4-C6-N7-C8 -73°; hydrogen bond O5-H···N7 2.08 Å  0.00
2          C1-O2-C3-C4 138°; C3-C4-O5-H14 1°; C3-C4-C6-N7 -95°; C4-C6-N7-C8 66°                                      18.41
3          C1-O2-C3-C4 138°; C3-C4-O5-H14 -2°; C3-C4-C6-N7 96°; C4-C6-N7-C8 -64°                                     18.58
4          C1-O2-C3-C4 -1°; C3-C4-O5-H14 -154°; C3-C4-C6-N7 135°; C4-C6-N7-C8 -73°; hydrogen bond O5-H···N7 2.06 Å   18.74